Proton affinity by substituent, computed (gas phase, 298.15 K, ±0.4 kcal/mol):

substituent	molecule	product	proton affinity (kcal/mol)
cyano	N#CC(=O)CCl	N#CC(=[OH+])CCl	168.6
chloro	O=C(Cl)CCl	[OH+]=C(Cl)CCl	174.7
formyl	O=CC(=O)CCl	O=CC(=[OH+])CCl	177.1
carboxy	O=C(O)C(=O)CCl	O=C(O)C(=[OH+])CCl	177.5
cyanomethyl	N#CCC(=O)CCl	N#CCC(=[OH+])CCl	180.0
H	O=CCCl	[OH+]=CCCl	181.4
2-oxopropyl	CC(=O)CC(=O)CCl	CC(=O)CC(=[OH+])CCl	193.7
methoxy	COC(=O)CCl	COC(=[OH+])CCl	194.4
allyl	C=CCC(=O)CCl	C=CCC(=[OH+])CCl	195.0
acetamido	CC(=O)NC(=O)CCl	CC(=O)NC(=[OH+])CCl	204.6
2-thienyl	O=C(CCl)c1cccs1	[OH+]=C(CCl)c1cccs1	205.9
4-methylphenyl	Cc1ccc(C(=O)CCl)cc1	Cc1ccc(C(=[OH+])CCl)cc1	207.8